Electron affinities of radicals, calculated (isolated molecules, 298.15 K, ±0.6 kcal/mol):

{"radical": "COC(=O)C(=O)[CH]CC(=O)c1ccc(N)cc1", "anion": "COC(=O)C(=O)[CH-]CC(=O)c1ccc(N)cc1", "electron_affinity_kcal_per_mol": 52.0}
{"radical": "COC(=O)C(=O)C[CH]C=O", "anion": "COC(=O)C(=O)C[CH-]C=O", "electron_affinity_kcal_per_mol": 55.6}
{"radical": "COC(=O)C(=O)C[CH]C(=O)c1ccc(N)cc1", "anion": "COC(=O)C(=O)C[CH-]C(=O)c1ccc(N)cc1", "electron_affinity_kcal_per_mol": 55.8}
{"radical": "COC(=O)C(=O)C[CH]C(=O)c1ccco1", "anion": "COC(=O)C(=O)C[CH-]C(=O)c1ccco1", "electron_affinity_kcal_per_mol": 56.0}
{"radical": "COC(=O)C(=O)C[CH]C(=O)Oc1ccccc1", "anion": "COC(=O)C(=O)C[CH-]C(=O)Oc1ccccc1", "electron_affinity_kcal_per_mol": 57.2}
{"radical": "COC(=O)C(=O)CCC(=O)CC[O]", "anion": "COC(=O)C(=O)CCC(=O)CC[O-]", "electron_affinity_kcal_per_mol": 57.3}
{"radical": "COC(=O)C(=O)[CH]CC=O", "anion": "COC(=O)C(=O)[CH-]CC=O", "electron_affinity_kcal_per_mol": 60.8}
{"radical": "COC(=O)C(=O)[CH]CC(=O)Oc1ccccc1", "anion": "COC(=O)C(=O)[CH-]CC(=O)Oc1ccccc1", "electron_affinity_kcal_per_mol": 60.9}
{"radical": "COC(=O)C(=O)CCC(=O)c1ccc([NH])cc1", "anion": "COC(=O)C(=O)CCC(=O)c1ccc([NH-])cc1", "electron_affinity_kcal_per_mol": 61.2}
{"radical": "COC(=O)C(=O)CCC(=O)[CH]CO", "anion": "COC(=O)C(=O)CCC(=O)[CH-]CO", "electron_affinity_kcal_per_mol": 61.5}
{"radical": "[CH2]S(=O)(=O)C(=O)CCC(=O)N(C)C", "anion": "[CH2-]S(=O)(=O)C(=O)CCC(=O)N(C)C", "electron_affinity_kcal_per_mol": 62.8}
{"radical": "COC(=O)C(=O)C[CH]C(=O)CCO", "anion": "COC(=O)C(=O)C[CH-]C(=O)CCO", "electron_affinity_kcal_per_mol": 63.2}
{"radical": "COC(=O)C(=O)[CH]CC(=O)c1ccco1", "anion": "COC(=O)C(=O)[CH-]CC(=O)c1ccco1", "electron_affinity_kcal_per_mol": 63.5}
{"radical": "COC(=O)C(=O)[CH]CC(=O)CCO", "anion": "COC(=O)C(=O)[CH-]CC(=O)CCO", "electron_affinity_kcal_per_mol": 68.2}
{"radical": "CN(C)C(=O)C[CH]C(=O)S(C)(=O)=O", "anion": "CN(C)C(=O)C[CH-]C(=O)S(C)(=O)=O", "electron_affinity_kcal_per_mol": 68.9}